A distorted molecule: calculated positions (Å) and forces (kJ/mol/Å, ±0.9); atoms in the order of the SMILES, hydrogens last

C#CCC/N=C(/CC)OC:

Energy above the relaxed shape: 47.4 kJ/mol

{"atoms": ["C", "C", "C", "C", "N", "C", "C", "C", "O", "C", "H", "H", "H", "H", "H", "H", "H", "H", "H", "H", "H", "H", "H"],
 "positions": [[2.318, -3.986, 1.868], [1.513, -3.405, 1.175], [0.52, -2.691, 0.42], [0.717, -1.153, 0.589], [-0.299, -0.44, -0.186], [-0.263, 0.8, -0.211], [-1.328, 1.602, -0.999], [-2.194, 0.753, -1.872], [0.628, 1.484, 0.497], [0.646, 2.896, 0.523], [3.036, -4.516, 2.398], [0.606, -2.887, -0.654], [-0.468, -2.858, 0.715], [1.735, -0.842, 0.254], [0.639, -0.822, 1.622], [-1.828, 2.269, -0.319], [-0.716, 2.316, -1.674], [-2.771, 0.113, -1.149], [-1.692, 0.118, -2.524], [-2.893, 1.372, -2.395], [-0.289, 3.346, 0.949], [0.835, 3.32, -0.427], [1.457, 3.181, 1.214]],
 "forces": [[-83.6, 64.3, -85.6], [38.8, -74.8, 70.0], [122.1, 215.4, -89.4], [44.2, 32.0, -60.5], [24.7, -202.9, -18.3], [-199.6, 155.8, -85.7], [317.4, 82.2, -115.3], [-189.7, -9.4, 270.5], [105.8, 43.5, 76.0], [-50.4, 50.5, 172.3], [63.9, -43.9, 53.4], [-5.0, -15.8, 19.5], [-141.8, -74.1, 51.7], [-56.5, -33.1, 16.7], [3.7, -33.0, 29.8], [-58.1, 2.8, 22.7], [-79.7, -86.3, 89.3], [28.7, 29.9, -96.4], [104.5, -86.4, -97.9], [-39.8, 28.8, -41.3], [61.4, -55.4, -42.4], [17.9, 34.6, -100.8], [-29.1, -25.0, -38.4]]}